Isomers (calculated, isolated molecules, 298.15 K)

**C15H33Cl2NOSi2 (±0.013 eV)**

{"isomer": "C[Si](C)(C)C1([Si](C)(C)C)C[C@H](Cl)NCC[C@@H](CCO)[C@@H]1Cl", "enthalpy_above_the_lowest_of_these_ev": 0.330}
{"isomer": "C[Si](C)(C)C1([Si](C)(C)C)C[C@H](Cl)NCC[C@H](CCO)[C@H]1Cl", "enthalpy_above_the_lowest_of_these_ev": 0.211}
{"isomer": "C[Si](C)(C)C1([Si](C)(C)C)C[C@H](Cl)NCC[C@@H](CCO)[C@H]1Cl", "enthalpy_above_the_lowest_of_these_ev": 0.193}
{"isomer": "C[Si](C)(C)C1([Si](C)(C)C)C[C@H](Cl)NCC[C@H](CCO)[C@@H]1Cl", "enthalpy_above_the_lowest_of_these_ev": 0.000}

**C14H21N5O3S (±0.014 eV)**

{"isomer": "CC(=O)N[C@H]1CC[C@]2(Sc3ncn[nH]3)NCO[C@H]3CCO[C@@]32C1", "enthalpy_above_the_lowest_of_these_ev": 1.230}
{"isomer": "CC(=O)N[C@H]1CC[C@@]2(Sc3ncn[nH]3)NCO[C@H]3CCO[C@@]32C1", "enthalpy_above_the_lowest_of_these_ev": 0.155}
{"isomer": "CC(=O)N[C@H]1CC[C@@]2(Sc3ncn[nH]3)NCO[C@H]3CCO[C@]32C1", "enthalpy_above_the_lowest_of_these_ev": 0.037}
{"isomer": "CC(=O)N[C@H]1CC[C@]2(Sc3ncn[nH]3)NCO[C@@H]3CCO[C@]32C1", "enthalpy_above_the_lowest_of_these_ev": 0.000}

**C11H12FNO (±0.01 eV)**

{"isomer": "O/N=C(/CC1CC1)c1ccc(F)cc1", "enthalpy_above_the_lowest_of_these_ev": 0.063}
{"isomer": "O/N=C(\\CC1CC1)c1ccc(F)cc1", "enthalpy_above_the_lowest_of_these_ev": 0.000}

**C14H15FS (±0.011 eV)**

{"isomer": "C=CC/C=C\\S[C@H](C=C)c1ccc(F)cc1", "enthalpy_above_the_lowest_of_these_ev": 0.011}
{"isomer": "C=CC/C=C/S[C@H](C=C)c1ccc(F)cc1", "enthalpy_above_the_lowest_of_these_ev": 0.000}

**C10H10ClN (±0.02 eV)**

{"isomer": "N#Cc1ccc(CCCCl)cc1", "enthalpy_above_the_lowest_of_these_ev": 0.006}
{"isomer": "CC[C@H](Cl)c1ccc(C#N)cc1", "enthalpy_above_the_lowest_of_these_ev": 0.000}

**C12H11F3O2 (±0.012 eV)**

{"isomer": "COC(=O)C/C=C\\c1cccc(C(F)(F)F)c1", "enthalpy_above_the_lowest_of_these_ev": 0.052}
{"isomer": "COC(=O)C/C=C/c1cccc(C(F)(F)F)c1", "enthalpy_above_the_lowest_of_these_ev": 0.000}

**C12H13NO3 (±0.011 eV)**

{"isomer": "NC(=O)[C@H]1C[C@H](Cc2ccccc2)C(=O)O1", "enthalpy_above_the_lowest_of_these_ev": 0.022}
{"isomer": "NC(=O)[C@H]1C[C@@H](Cc2ccccc2)C(=O)O1", "enthalpy_above_the_lowest_of_these_ev": 0.000}

**C8H13F3OS (±0.02 eV)**

{"isomer": "C[S@](=O)[C@@H]1CC[C@@H](C(F)(F)F)CC1", "enthalpy_above_the_lowest_of_these_ev": 0.502}
{"isomer": "CS[C@@H]1CC[C@@H](OC(F)(F)F)CC1", "enthalpy_above_the_lowest_of_these_ev": 0.000}